Deprotonation enthalpies of CS(=O)(=O)c1nsnc1NCc1c(F)cc(C=NO)cc1NO, calculated (isolated molecules, 298.15 K, ±0.03 eV)

ion formed: atom, deprotonation enthalpy (eV)
CS(=O)(=O)c1nsnc1[N-]Cc1c(F)cc(C=NO)cc1NO: N, 14.607
CS(=O)(=O)c1nsnc1NCc1c(F)cc(C=NO)cc1N[O-]: O, 14.699
CS(=O)(=O)c1nsnc1NCc1c(F)cc(C=NO)cc1[N-]O: N, 14.770
CS(=O)(=O)c1nsnc1NCc1c(F)cc(C=N[O-])cc1NO: O, 14.958
[CH2-]S(=O)(=O)c1nsnc1NCc1c(F)cc(C=NO)cc1NO: C, 15.169